Relaxed molecules, calculated positions (Å). Atoms in the order of the SMILES, hydrogens last

# COCC(=O)OCC(=O)O

18
COCC(=O)OCC(=O)O
C 2.416 1.475 -0.916
O 2.333 0.148 -1.406
C 1.654 -0.700 -0.538
C 0.153 -0.496 -0.556
O -0.452 0.309 -1.203
O -0.435 -1.384 0.281
C -1.829 -1.207 0.422
C -2.131 0.015 1.259
O -1.319 0.712 1.794
O -3.461 0.201 1.340
H 3.005 2.036 -1.635
H 1.429 1.926 -0.824
H 2.919 1.492 0.055
H 1.854 -1.727 -0.842
H 1.989 -0.588 0.499
H -2.319 -1.105 -0.544
H -2.206 -2.090 0.930
H -3.598 0.984 1.889

# CC(=O)NC(=O)CC(=O)c1ccco1

23
CC(=O)NC(=O)CC(=O)c1ccco1
C 3.328 2.581 0.118
C 2.987 1.437 -0.788
O 3.801 0.865 -1.475
N 1.655 1.005 -0.852
C 0.565 1.460 -0.151
O 0.586 2.352 0.668
C -0.751 0.780 -0.519
C -0.684 -0.727 -0.658
O 0.126 -1.270 -1.390
C -1.638 -1.532 0.096
C -1.818 -2.884 0.143
C -2.894 -3.109 1.044
C -3.285 -1.879 1.476
O -2.537 -0.907 0.912
H 3.091 2.329 1.149
H 4.386 2.787 0.002
H 2.731 3.455 -0.130
H 1.504 0.200 -1.450
H -1.051 1.167 -1.496
H -1.485 1.090 0.215
H -1.241 -3.606 -0.404
H -3.321 -4.050 1.337
H -4.050 -1.548 2.154

# C=C[C@H]([SiH3])O/C=C\C

20
C=C[C@H]([SiH3])O/C=C\C
C -2.430 0.087 -0.074
C -1.779 0.739 0.889
C -0.292 0.881 0.964
Si 0.253 2.653 0.564
O 0.396 0.060 0.023
C 0.446 -1.269 0.354
C 1.093 -2.156 -0.399
C 1.820 -1.831 -1.663
H -1.896 -0.413 -0.868
H -3.509 0.041 -0.077
H -2.332 1.236 1.679
H 0.046 0.638 1.980
H -0.472 3.582 1.454
H -0.081 2.942 -0.841
H 1.704 2.784 0.788
H -0.077 -1.541 1.262
H 1.077 -3.180 -0.053
H 2.861 -2.148 -1.605
H 1.374 -2.347 -2.515
H 1.797 -0.762 -1.861

# C=CC/C=C/OCO

18
C=CC/C=C/OCO
C -1.092 -0.223 2.342
C 0.233 -0.264 2.475
C 1.222 -0.139 1.349
C 0.603 -0.133 -0.014
C 0.718 0.916 -0.826
O 0.233 1.050 -2.098
C -0.352 -0.091 -2.672
O -1.591 -0.415 -2.115
H -1.559 -0.092 1.375
H -1.738 -0.317 3.203
H 0.660 -0.393 3.463
H 1.811 0.770 1.492
H 1.935 -0.966 1.428
H 0.024 -0.999 -0.305
H 1.244 1.814 -0.531
H 0.288 -0.959 -2.518
H -0.435 0.145 -3.731
H -2.203 0.296 -2.317

# C=C[C@H](O/C=C/[N+](=O)[O-])C(C)(C)C

28
C=C[C@H](O/C=C/[N+](=O)[O-])C(C)(C)C
C -2.540 -0.425 -0.274
C -1.292 -0.885 -0.245
C -0.098 -0.028 0.042
O 0.927 -0.302 -0.937
C 0.784 0.209 -2.157
C -0.228 0.959 -2.615
N -0.168 1.437 -3.972
O -1.116 2.125 -4.337
O 0.792 1.147 -4.676
C 0.542 -0.256 1.422
C -0.474 0.131 2.494
C 0.958 -1.714 1.603
C 1.766 0.651 1.544
H -2.757 0.623 -0.105
H -3.378 -1.080 -0.463
H -1.088 -1.934 -0.427
H -0.369 1.030 -0.033
H 1.611 -0.031 -2.810
H -1.125 1.248 -2.103
H -1.358 -0.503 2.457
H -0.792 1.169 2.378
H -0.021 0.029 3.479
H 0.093 -2.378 1.611
H 1.473 -1.829 2.557
H 1.636 -2.031 0.811
H 2.537 0.378 0.827
H 2.187 0.568 2.547
H 1.496 1.695 1.379

# CN(C)[C@H]1CO[C@@H](N[N+](=O)[O-])C1

25
CN(C)[C@H]1CO[C@@H](N[N+](=O)[O-])C1
C 0.906 2.591 -0.905
N 0.806 1.157 -1.131
C 2.015 0.683 -1.786
C 0.594 0.455 0.122
C -0.695 0.862 0.828
O -0.969 -0.218 1.712
C -0.581 -1.424 1.079
N -1.711 -2.156 0.539
N -2.624 -2.632 1.485
O -3.779 -2.704 1.107
O -2.186 -2.981 2.560
C 0.358 -1.044 -0.070
H 1.085 3.090 -1.854
H -0.023 2.975 -0.491
H 1.729 2.848 -0.219
H 2.910 0.828 -1.162
H 2.155 1.229 -2.718
H 1.927 -0.374 -2.023
H 1.438 0.615 0.814
H -1.494 0.991 0.088
H -0.617 1.759 1.434
H -0.129 -2.056 1.834
H -2.254 -1.662 -0.158
H 1.267 -1.638 -0.051
H -0.131 -1.197 -1.033

# CC(=O)C[C@H](Cl)COC(C)=O

22
CC(=O)C[C@H](Cl)COC(C)=O
C -1.333 -0.427 -2.453
C -0.211 0.423 -1.935
O -0.157 1.619 -2.121
C 0.886 -0.300 -1.173
C 1.719 0.652 -0.340
Cl 3.171 -0.206 0.270
C 0.977 1.288 0.817
O 0.542 0.325 1.785
C -0.718 -0.130 1.670
C -1.054 -1.050 2.803
O -1.461 0.167 0.768
H -1.951 -0.723 -1.604
H -0.947 -1.335 -2.918
H -1.931 0.137 -3.162
H 1.525 -0.786 -1.914
H 0.460 -1.097 -0.563
H 2.085 1.460 -0.970
H 0.122 1.838 0.430
H 1.644 1.954 1.358
H -0.968 -0.511 3.744
H -0.342 -1.873 2.830
H -2.063 -1.426 2.677

# COCOC(F)(F)F

13
COCOC(F)(F)F
C -1.177 1.310 -0.804
O -1.034 0.616 0.426
C -0.666 -0.696 0.266
O 0.647 -0.851 -0.303
C 1.687 -0.664 0.525
F 1.793 0.591 0.958
F 1.620 -1.445 1.609
F 2.792 -0.968 -0.135
H -1.880 0.789 -1.458
H -1.565 2.293 -0.564
H -0.217 1.409 -1.310
H -0.698 -1.167 1.243
H -1.302 -1.217 -0.451